# Enthalpies of homolysis of CC(=O)NCNC(=O)CO, calculated (isolated molecules, 298.15 K, from a machine-learned potential, ±0.5 kcal/mol)

bond: radicals formed; enthalpy of homolysis (kcal/mol)
C-C: methyl radical ([CH3]) + O=[C]NCNC(=O)CO; 90.0
C-N: acetyl radical (C[C]=O) + [NH]CNC(=O)CO; 98.8
C-N: CC([NH])=O + [CH2]NC(=O)CO; 93.8
C-N: [CH2]NC(C)=O + [NH]C(=O)CO; 94.8
C-N: CC(=O)NC[NH] + O=[C]CO; 101.4
C-C: CC(=O)NCN[C]=O + [CH2]O; 86.8
C-O: [CH2]C(=O)NCNC(C)=O + hydroxyl radical ([OH]); 91.5
C-H: [CH2]C(=O)NCNC(=O)CO + hydrogen atom ([H]); 98.4
N-H: CC(=O)[N]CNC(=O)CO + hydrogen atom ([H]); 110.4
C-H: CC(=O)N[CH]NC(=O)CO + hydrogen atom ([H]); 97.8
N-H: CC(=O)NC[N]C(=O)CO + hydrogen atom ([H]); 110.7
C-H: CC(=O)NCNC(=O)[CH]O + hydrogen atom ([H]); 84.5
O-H: CC(=O)NCNC(=O)C[O] + hydrogen atom ([H]); 106.4